Computed proton affinities (isolated molecules, 298.15 K, ±1.8 kJ/mol)

**OB(O)C=CCCl**

ion formed	atom	proton affinity (kJ/mol)
OB([OH2+])C=CCCl	O	784

**NNc1cn[nH]n1**

ion formed	atom	proton affinity (kJ/mol)
[NH3+]Nc1cn[nH]n1	N	865
N[NH2+]c1cn[nH]n1	N	850

**CC(C)CCS**

ion formed	atom	proton affinity (kJ/mol)
CC(C)CC[SH2+]	S	805

**NN=CC(F)(F)F**

ion formed	atom	proton affinity (kJ/mol)
N[NH+]=CC(F)(F)F	N	811
[NH3+]N=CC(F)(F)F	N	797

**N=C(N)Cc1cccs1**

ion formed	atom	proton affinity (kJ/mol)
NC(=[NH2+])Cc1cccs1	N	988

**NCCC(F)C1CC1**

ion formed	atom	proton affinity (kJ/mol)
[NH3+]CCC(F)C1CC1	N	942